Calculated bond lengths and angles (isolated molecules, atoms numbered as in the SMILES, hydrogens last):

**C=C(C)C(=O)C(=O)B(O)O**

{"bond": "C1=C2", "length_angstrom": 1.341}
{"bond": "C2-C3", "length_angstrom": 1.498}
{"bond": "C2-C4", "length_angstrom": 1.476}
{"bond": "C4=O5", "length_angstrom": 1.224}
{"bond": "C4-C6", "length_angstrom": 1.536}
{"bond": "C6=O7", "length_angstrom": 1.220}
{"bond": "C6-B8", "length_angstrom": 1.627}
{"bond": "B8-O9", "length_angstrom": 1.344}
{"bond": "B8-O10", "length_angstrom": 1.349}

{"angle": "C1-C2-C3", "value_degrees": 123.2}
{"angle": "C1-C2-C4", "value_degrees": 121.4}
{"angle": "C3-C2-C4", "value_degrees": 115.3}
{"angle": "C2-C4-O5", "value_degrees": 120.7}
{"angle": "C2-C4-C6", "value_degrees": 123.8}
{"angle": "O5-C4-C6", "value_degrees": 115.5}
{"angle": "C4-C6-O7", "value_degrees": 121.3}
{"angle": "C4-C6-B8", "value_degrees": 119.7}
{"angle": "O7-C6-B8", "value_degrees": 118.9}
{"angle": "C6-B8-O9", "value_degrees": 123.4}
{"angle": "C6-B8-O10", "value_degrees": 115.9}
{"angle": "O9-B8-O10", "value_degrees": 120.7}

**C1CC[C@H]2CCCNC[C@H]2OC1**

{"bond": "C1-C2", "length_angstrom": 1.523}
{"bond": "C2-C3", "length_angstrom": 1.528}
{"bond": "C3-C4", "length_angstrom": 1.534}
{"bond": "C4-C5", "length_angstrom": 1.532}
{"bond": "C5-C6", "length_angstrom": 1.529}
{"bond": "C6-C7", "length_angstrom": 1.529}
{"bond": "C7-N8", "length_angstrom": 1.453}
{"bond": "N8-C9", "length_angstrom": 1.453}
{"bond": "C9-C10", "length_angstrom": 1.532}
{"bond": "C10-O11", "length_angstrom": 1.419}
{"bond": "O11-C12", "length_angstrom": 1.418}
{"bond": "C12-C1", "length_angstrom": 1.516}
{"bond": "C10-C4", "length_angstrom": 1.544}

{"angle": "C2-C1-C12", "value_degrees": 113.8}
{"angle": "C1-C2-C3", "value_degrees": 114.8}
{"angle": "C2-C3-C4", "value_degrees": 114.0}
{"angle": "C3-C4-C5", "value_degrees": 109.4}
{"angle": "C3-C4-C10", "value_degrees": 112.9}
{"angle": "C5-C4-C10", "value_degrees": 113.1}
{"angle": "C4-C5-C6", "value_degrees": 116.6}
{"angle": "C5-C6-C7", "value_degrees": 113.0}
{"angle": "C6-C7-N8", "value_degrees": 117.6}
{"angle": "C7-N8-C9", "value_degrees": 116.3}
{"angle": "N8-C9-C10", "value_degrees": 115.5}
{"angle": "C9-C10-O11", "value_degrees": 105.0}
{"angle": "C9-C10-C4", "value_degrees": 115.5}
{"angle": "O11-C10-C4", "value_degrees": 112.8}

**C1CC[C@H]2CCCNC[C@@H]2OC1**

{"bond": "C1-C2", "length_angstrom": 1.528}
{"bond": "C2-C3", "length_angstrom": 1.529}
{"bond": "C3-C4", "length_angstrom": 1.529}
{"bond": "C4-C5", "length_angstrom": 1.535}
{"bond": "C5-C6", "length_angstrom": 1.528}
{"bond": "C6-C7", "length_angstrom": 1.520}
{"bond": "C7-N8", "length_angstrom": 1.457}
{"bond": "N8-C9", "length_angstrom": 1.456}
{"bond": "C9-C10", "length_angstrom": 1.525}
{"bond": "C10-O11", "length_angstrom": 1.424}
{"bond": "O11-C12", "length_angstrom": 1.413}
{"bond": "C12-C1", "length_angstrom": 1.527}
{"bond": "C10-C4", "length_angstrom": 1.529}

{"angle": "C2-C1-C12", "value_degrees": 113.3}
{"angle": "C1-C2-C3", "value_degrees": 113.5}
{"angle": "C2-C3-C4", "value_degrees": 116.7}
{"angle": "C3-C4-C5", "value_degrees": 110.1}
{"angle": "C3-C4-C10", "value_degrees": 111.5}
{"angle": "C5-C4-C10", "value_degrees": 113.4}
{"angle": "C4-C5-C6", "value_degrees": 113.8}
{"angle": "C5-C6-C7", "value_degrees": 115.1}
{"angle": "C6-C7-N8", "value_degrees": 112.5}
{"angle": "C7-N8-C9", "value_degrees": 112.9}
{"angle": "N8-C9-C10", "value_degrees": 114.0}
{"angle": "C9-C10-O11", "value_degrees": 108.5}
{"angle": "C9-C10-C4", "value_degrees": 114.4}
{"angle": "O11-C10-C4", "value_degrees": 108.0}

**CC[C@](N)(O)Cl**

{"bond": "C1-C2", "length_angstrom": 1.520}
{"bond": "C2-C3", "length_angstrom": 1.518}
{"bond": "C3-N4", "length_angstrom": 1.401}
{"bond": "C3-O5", "length_angstrom": 1.379}
{"bond": "C3-Cl6", "length_angstrom": 1.904}

{"angle": "C1-C2-C3", "value_degrees": 114.8}
{"angle": "C2-C3-N4", "value_degrees": 113.1}
{"angle": "C2-C3-O5", "value_degrees": 113.3}
{"angle": "C2-C3-Cl6", "value_degrees": 105.9}
{"angle": "N4-C3-O5", "value_degrees": 106.8}
{"angle": "N4-C3-Cl6", "value_degrees": 111.6}
{"angle": "O5-C3-Cl6", "value_degrees": 106.1}

**O=C(NCCc1ccccc1)c1cccc(Br)c1**

{"bond": "O1=C2", "length_angstrom": 1.221}
{"bond": "C2-N3", "length_angstrom": 1.355}
{"bond": "N3-C4", "length_angstrom": 1.448}
{"bond": "C4-C5", "length_angstrom": 1.533}
{"bond": "C5-C6", "length_angstrom": 1.503}
{"bond": "C6:C7", "length_angstrom": 1.396}
{"bond": "C7:C8", "length_angstrom": 1.390}
{"bond": "C8:C9", "length_angstrom": 1.391}
{"bond": "C9:C10", "length_angstrom": 1.391}
{"bond": "C10:C11", "length_angstrom": 1.392}
{"bond": "C2-C12", "length_angstrom": 1.499}
{"bond": "C12:C13", "length_angstrom": 1.393}
{"bond": "C13:C14", "length_angstrom": 1.388}
{"bond": "C14:C15", "length_angstrom": 1.392}
{"bond": "C15:C16", "length_angstrom": 1.387}
{"bond": "C16-Br17", "length_angstrom": 1.889}
{"bond": "C16:C18", "length_angstrom": 1.388}
{"bond": "C11:C6", "length_angstrom": 1.395}
{"bond": "C18:C12", "length_angstrom": 1.395}

{"angle": "O1-C2-N3", "value_degrees": 122.7}
{"angle": "O1-C2-C12", "value_degrees": 121.4}
{"angle": "N3-C2-C12", "value_degrees": 115.9}
{"angle": "C2-N3-C4", "value_degrees": 121.0}
{"angle": "N3-C4-C5", "value_degrees": 112.1}
{"angle": "C4-C5-C6", "value_degrees": 111.3}
{"angle": "C5-C6-C7", "value_degrees": 120.7}
{"angle": "C5-C6-C11", "value_degrees": 120.6}
{"angle": "C7-C6-C11", "value_degrees": 118.5}
{"angle": "C6-C7-C8", "value_degrees": 120.9}
{"angle": "C7-C8-C9", "value_degrees": 120.1}
{"angle": "C8-C9-C10", "value_degrees": 119.6}
{"angle": "C9-C10-C11", "value_degrees": 120.0}
{"angle": "C10-C11-C6", "value_degrees": 120.9}

**S[C@H]1CCC=C1Br**

{"bond": "S1-C2", "length_angstrom": 1.828}
{"bond": "C2-C3", "length_angstrom": 1.539}
{"bond": "C3-C4", "length_angstrom": 1.540}
{"bond": "C4-C5", "length_angstrom": 1.504}
{"bond": "C5=C6", "length_angstrom": 1.331}
{"bond": "C6-Br7", "length_angstrom": 1.877}
{"bond": "C6-C2", "length_angstrom": 1.499}

{"angle": "S1-C2-C3", "value_degrees": 109.4}
{"angle": "S1-C2-C6", "value_degrees": 111.8}
{"angle": "C3-C2-C6", "value_degrees": 101.6}
{"angle": "C2-C3-C4", "value_degrees": 105.6}
{"angle": "C3-C4-C5", "value_degrees": 103.1}
{"angle": "C4-C5-C6", "value_degrees": 110.2}
{"angle": "C5-C6-Br7", "value_degrees": 125.9}
{"angle": "C5-C6-C2", "value_degrees": 113.6}
{"angle": "Br7-C6-C2", "value_degrees": 120.3}